# Bond lengths and angles, computed (isolated molecules, atoms numbered as in the SMILES, hydrogens last)

## C(#CN1CC[C@@H]2CCNC[C@@H]2C1)c1csnn1

bond: length (Å)
C1#C2: 1.211
C2-N3: 1.340
N3-C4: 1.466
C4-C5: 1.518
C5-C6: 1.527
C6-C7: 1.540
C7-C8: 1.527
C8-N9: 1.456
N9-C10: 1.464
C10-C11: 1.537
C11-C12: 1.521
C1-C13: 1.417
C13:C14: 1.375
C14:S15: 1.683
S15:N16: 1.686
N16:N17: 1.282
C12-N3: 1.465
N17:C13: 1.379
C11-C6: 1.532

angle: value (degrees)
C2-C1-C13: 179.1
C1-C2-N3: 178.1
C2-N3-C4: 115.8
C2-N3-C12: 114.9
C4-N3-C12: 114.0
N3-C4-C5: 109.9
C4-C5-C6: 110.7
C5-C6-C7: 113.1
C5-C6-C11: 109.8
C7-C6-C11: 110.7
C6-C7-C8: 111.6
C7-C8-N9: 108.2
C8-N9-C10: 111.3
N9-C10-C11: 111.0

## C(#CN1CCCCC1)c1nnns1

bond: length (Å)
C1#C2: 1.214
C2-N3: 1.328
N3-C4: 1.467
C4-C5: 1.518
C5-C6: 1.524
C6-C7: 1.525
C7-C8: 1.519
C1-C9: 1.403
C9:N10: 1.322
N10:N11: 1.350
N11:N12: 1.277
N12:S13: 1.683
C8-N3: 1.466
S13:C9: 1.707

angle: value (degrees)
C2-C1-C9: 178.1
C1-C2-N3: 177.9
C2-N3-C4: 116.8
C2-N3-C8: 117.2
C4-N3-C8: 114.9
N3-C4-C5: 109.8
C4-C5-C6: 110.8
C5-C6-C7: 110.4
C6-C7-C8: 110.8
C7-C8-N3: 109.8
C1-C9-N10: 124.6
C1-C9-S13: 124.2
N10-C9-S13: 111.2
C9-N10-N11: 111.0

## C(#CN1CCCSC1)c1cncc2cn[nH]c12

bond: length (Å)
C1#C2: 1.211
C2-N3: 1.349
N3-C4: 1.469
C4-C5: 1.524
C5-C6: 1.523
C6-S7: 1.811
S7-C8: 1.816
C1-C9: 1.424
C9:C10: 1.389
C10:N11: 1.352
N11:C12: 1.324
C12:C13: 1.401
C13:C14: 1.426
C14:N15: 1.317
N15:N16: 1.358
N16:C17: 1.350
C8-N3: 1.452
C17:C9: 1.405
C17:C13: 1.401

angle: value (degrees)
C2-C1-C9: 177.0
C1-C2-N3: 179.0
C2-N3-C4: 115.2
C2-N3-C8: 115.6
C4-N3-C8: 113.3
N3-C4-C5: 113.1
C4-C5-C6: 111.8
C5-C6-S7: 112.0
C6-S7-C8: 95.9
S7-C8-N3: 114.0
C1-C9-C10: 123.5
C1-C9-C17: 121.9
C10-C9-C17: 114.6
C9-C10-N11: 125.5